Calculated bonds broken and formed (gas phase, 298.15 K, bond dissociation enthalpies in kcal/mol, machine-learned potential, ±0.6 kcal/mol)

CC(C)(C)c1cc(C(=O)O)cc(C(=O)O)n1 + [H][H] → O=CO + CC(C)(C)c1cc(C(=O)O)ccn1
Broken: C-C in CC(C)(C)c1cc(C(=O)O)cc(C(=O)O)n1 101.7, H-H in [H][H] 104.1
Formed: C-H in O=CO 98.4, C-H in CC(C)(C)c1cc(C(=O)O)ccn1 107.0
ΔH = 205.8 - 205.4 = 0.4 kcal/mol